Computed bonds broken and formed (gas phase, 298.15 K, bond dissociation enthalpies in kcal/mol, ±0.5 kcal/mol):

CC(=O)C1CCC(Br)C1 + O → OC1CCC(Br)C1 + CC=O: ΔH 17.2 kcal/mol
  broken: C-C in CC(=O)C1CCC(Br)C1 81.0, O-H in O 118.6
  formed: C-O in OC1CCC(Br)C1 93.3, C-H in CC=O 89.1

c1ncc2[nH]ccc2n1 + CCl → C + Clc1cc2ncncc2[nH]1: ΔH -3.1 kcal/mol
  broken: H-C in c1ncc2[nH]ccc2n1 119.0, C-Cl in CCl 83.6
  formed: H-C in C 104.7, C-Cl in Clc1cc2ncncc2[nH]1 101.0